One bond to hydrogen stretched or pressed: computed positions (Å) and forces (eV/Å, ±0.009); atoms in the order of the SMILES, hydrogens last

| molecule | bond | relaxed length (Å) | length (Å) | force on H, away from its neighbour (eV/Å) | energy above the relaxed shape (eV) |
| --- | --- | --- | --- | --- | --- |
| C=C(CO/C=C/C)Oc1ccccc1 | C10–H24 | 1.080 | 1.296 | -4.221 | 0.557 |

# C=C(CO/C=C/C)Oc1ccccc1

{"atoms": ["C", "C", "C", "O", "C", "C", "C", "O", "C", "C", "C", "C", "C", "C", "H", "H", "H", "H", "H", "H", "H", "H", "H", "H", "H", "H", "H", "H"],
 "positions": [[1.493, 0.768, -0.426], [0.35, 0.163, -0.114], [-0.427, -0.757, -1.0], [0.266, -0.943, -2.21], [-0.353, -1.736, -3.124], [-1.529, -2.356, -3.014], [-2.084, -3.195, -4.123], [-0.332, 0.281, 1.071], [0.234, 1.091, 2.039], [1.157, 0.552, 2.924], [1.682, 1.358, 3.927], [1.287, 2.689, 4.037], [0.361, 3.212, 3.141], [-0.17, 2.414, 2.134], [1.92, 0.588, -1.397], [1.995, 1.427, 0.265], [-1.417, -0.328, -1.186], [-0.572, -1.714, -0.488], [0.251, -1.818, -4.018], [-2.119, -2.264, -2.112], [-1.405, -3.215, -4.974], [-3.043, -2.81, -4.468], [-2.248, -4.222, -3.797], [1.509, -0.689, 2.798], [2.399, 0.947, 4.623], [1.696, 3.313, 4.819], [0.049, 4.244, 3.225], [-0.89, 2.799, 1.427]],
 "forces": [[-0.018, -0.005, 0.014], [0.03, 0.016, -0.024], [0.011, -0.021, 0.011], [-0.019, -0.004, 0.0], [0.036, 0.005, -0.033], [-0.027, -0.002, 0.015], [0.005, 0.012, -0.005], [-0.02, 0.039, 0.016], [0.007, -0.284, -0.12], [1.068, -3.601, -0.297], [0.09, -0.176, 0.023], [-0.032, -0.015, -0.042], [-0.01, 0.031, -0.006], [0.042, -0.004, 0.054], [0.001, -0.002, -0.004], [0.004, -0.006, 0.001], [-0.006, 0.006, 0.001], [0.0, 0.01, -0.007], [-0.013, 0.006, 0.019], [0.006, 0.0, -0.001], [-0.001, -0.005, 0.003], [-0.001, 0.001, 0.001], [0.003, -0.013, -0.001], [-1.17, 4.038, 0.377], [0.001, 0.009, 0.009], [0.005, -0.023, -0.003], [0.002, -0.002, 0.004], [0.004, -0.012, -0.005]]}